# Binding of pairs of molecules, calculated (isolated molecules, best geometry found, against the relaxed molecules far apart, ±0.1 kcal/mol)

pair	interaction energy (kcal/mol)	closest contact
Nc1ccon1 with ethane (CC)	-2.3	O···H 2.68 Å
hydrogen sulfide (S) with dimethyl ether (COC)	-3.5	H···O 2.10 Å
CC#CS with bromomethane (CBr)	-3.7	C···H 2.65 Å
NBCBr with trimethylamine (CN(C)C)	-5.1	H···N 2.07 Å
C/C=C/OCF with aniline (Nc1ccccc1)	-5.2	F···H 2.42 Å
NCO[SiH3] with water (O)	-6.4	O···H 1.95 Å

18
Nc1ccon1 and CC, interaction energy -2.3 kcal/mol
N 1.0374 -1.8112 -1.3404
C 0.2301 -1.6337 -0.2321
C -1.1941 -1.6810 -0.1930
C -1.4674 -1.5335 1.1219
O -0.3438 -1.4076 1.8364
N 0.7479 -1.4615 0.9590
H 1.9930 -1.5407 -1.1676
H 0.6773 -1.3784 -2.1745
H -1.8821 -1.8194 -1.0059
H -2.3860 -1.5017 1.6807
C 0.8155 1.8472 -0.5024
C -0.1690 2.0972 0.6303
H 1.6783 1.2845 -0.1489
H 0.3518 1.2728 -1.3046
H 1.1736 2.7823 -0.9311
H -1.0487 2.6344 0.2777
H 0.2867 2.6905 1.4215
H -0.5004 1.1596 1.0728

12
S and COC, interaction energy -3.5 kcal/mol
S 2.1144 -2.3863 0.7122
H 1.4739 -2.7665 1.8215
H 1.1165 -1.5673 0.3458
C -1.4389 0.1381 -0.7098
O -0.2030 0.0261 -0.0420
C 0.4277 1.2792 0.0995
H -1.8601 -0.8599 -0.7829
H -2.1272 0.7812 -0.1541
H -1.3064 0.5489 -1.7147
H 1.3725 1.1105 0.6083
H -0.1871 1.9618 0.6929
H 0.6178 1.7342 -0.8767

13
CC#CS and CBr, interaction energy -3.7 kcal/mol
C -1.6403 1.5248 -1.2012
C -0.9612 0.2337 -1.2210
C -0.3787 -0.8259 -1.2433
S 0.3420 -2.3546 -1.2853
H -2.4153 1.5476 -0.4374
H -0.9275 2.3192 -0.9875
H -2.1007 1.7345 -2.1649
H 1.5571 -1.9484 -0.8854
C 1.1430 -0.4749 1.9872
Br 2.7642 -0.1897 0.9641
H 1.0664 0.3346 2.7016
H 1.2355 -1.4315 2.4846
H 0.3155 -0.4695 1.2884